Enthalpies of isomers, computed (isolated molecules, 298.15 K)

**C10H20O (±0.2 kcal/mol)**

isomer: ΔH relative to the lowest isomer listed (kcal/mol)
- CO[C@H]1CCC[C@@H](C(C)C)C1: 0.0
- CO[C@H]1CCC[C@H](C(C)C)C1: 4.8

**C11H15ClF3NO6 (±0.3 kcal/mol)**

- COC(=O)[C@H]1CCC[C@H]([N+](=O)[O-])[C@]1(Cl)OCCOC(F)(F)F: 0.0
- COC(=O)[C@H]1CCC[C@@H]([N+](=O)[O-])[C@@]1(Cl)OCCOC(F)(F)F: 1.2
- COC(=O)[C@H]1CCC[C@H]([N+](=O)[O-])[C@@]1(Cl)OCCOC(F)(F)F: 1.4
- COC(=O)[C@H]1CCC[C@@H]([N+](=O)[O-])[C@]1(Cl)OCCOC(F)(F)F: 2.6

**C6H6O5S (±0.5 kcal/mol)**

- CS(=O)(=O)c1cocc1C(=O)O: 0.0
- CS(=O)(=O)c1ccc(C(=O)O)o1: 3.1